## Reaction enthalpies from bond strengths (calculated, gas phase, 298.15 K, bond dissociation enthalpies in kcal/mol, machine-learned potential, ±0.7 kcal/mol)

CC(S)P(CC=O)c1ccc(S(N)(=O)=O)cc1C=NO + ClCl → CC(S)P(CC=O)c1cc(Cl)c(S(N)(=O)=O)cc1C=NO + Cl; broken C-H in CC(S)P(CC=O)c1ccc(S(N)(=O)=O)cc1C=NO 115.3, Cl-Cl in ClCl 57.8; formed C-Cl in CC(S)P(CC=O)c1cc(Cl)c(S(N)(=O)=O)cc1C=NO 94.8, H-Cl in Cl 103.0; ΔH 173.1 - 197.8 = -24.7 kcal/mol